Tautomeric equilibria, calculated (isolated molecules, 298.15 K, ±2 kJ/mol):

tautomer A	tautomer B	ΔH (A to B) (kJ/mol)	ΔG (A to B) (kJ/mol)	B at equilibrium (%)
N=C(O)CNC(=O)NCC1CC1	NC(=O)CNC(=O)NCC1CC1	-51.5	-53.4	>99
N=C(O)CN=C(O)NCC1CC1	NC(=O)CNC(=O)NCC1CC1	-120.6	-119.0	>99
NC(=O)CN=C(O)NCC1CC1	NC(=O)CNC(=O)NCC1CC1	-58.0	-59.5	>99
NC(O)=CNC(=O)NCC1CC1	NC(=O)CNC(=O)NCC1CC1	-93.4	-95.6	>99
NC(=O)CN=C(O)NCCl	NC(=O)CNC(=O)NCCl	-52.1	-54.6	>99
NC(O)=CNC(=O)NCCl	NC(=O)CNC(=O)NCCl	-101.3	-100.6	>99
NC(O)=CN=C(O)NCCl	NC(=O)CNC(=O)NCCl	-142.4	-142.8	>99
NC(O)=CNC(O)=NCCl	NC(=O)CNC(=O)NCCl	-140.3	-144.4	>99
NC(O)=CNC(O)=NC[N+](=O)[O-]	NC(=O)CNC(=O)NC[N+](=O)[O-]	-139.5	-148.5	>99
N=C(O)CN=C(O)NC[N+](=O)[O-]	NC(=O)CNC(=O)NC[N+](=O)[O-]	-120.0	-126.9	>99
NC(=O)CNC(=O)NC=[N+]([O-])O	NC(=O)CNC(=O)NC[N+](=O)[O-]	-49.2	-49.8	>99
NC(O)=CNC(=O)NC[N+](=O)[O-]	NC(=O)CNC(=O)NC[N+](=O)[O-]	-89.1	-94.4	>99